# Calculated electron affinities of radicals (gas phase, 298.15 K, ±0.5 kcal/mol)

radical: anion, electron affinity (kcal/mol)
[CH2]S(=O)(=O)c1cccc(C=CCC(N)=O)c1: [CH2-]S(=O)(=O)c1cccc(C=CCC(N)=O)c1, 64.4
CS(=O)(=O)c1cccc(C=C[CH]C(N)=O)c1: CS(=O)(=O)c1cccc(C=C[CH-]C(N)=O)c1, 51.4
CS(=O)(=O)c1cccc(C=CCC([NH])=O)c1: CS(=O)(=O)c1cccc(C=CCC([NH-])=O)c1, 82.2
CSCOC(=O)[C](N)OC(C)=O: CSCOC(=O)[C-](N)OC(C)=O, 36.2
[CH2]C(=O)OC(N)C(=O)OCSC: [CH2-]C(=O)OC(N)C(=O)OCSC, 53.4
[NH]C(=O)CB(O)O: [NH-]C(=O)CB(O)O, 78.3
NC(=O)[CH]B(O)O: NC(=O)[CH-]B(O)O, 53.7
NC(=O)CB([O])O: NC(=O)CB([O-])O, 90.1
C=C[C](OC(=O)CC(=O)OC)C(N)=O: C=C[C-](OC(=O)CC(=O)OC)C(N)=O, 38.8
C=CC(OC(=O)[CH]C(=O)OC)C(N)=O: C=CC(OC(=O)[CH-]C(=O)OC)C(N)=O, 76.4
C=CC(OC(=O)CC(=O)OC)C([NH])=O: C=CC(OC(=O)CC(=O)OC)C([NH-])=O, 76.0
[S]N1CCN=N1: [S-]N1CCN=N1, 45.0
COC(=O)[C]1CCCC(SC)C1: COC(=O)[C-]1CCCC(SC)C1, 38.4
C=CC[N]C(=O)NCCN: C=CC[N-]C(=O)NCCN, 59.5
C=CCNC(=O)[N]CCN: C=CCNC(=O)[N-]CCN, 60.9
[CH2]C(=O)CC(Br)CCCC(=O)O: [CH2-]C(=O)CC(Br)CCCC(=O)O, 52.8
CC(=O)[CH]C(Br)CCCC(=O)O: CC(=O)[CH-]C(Br)CCCC(=O)O, 72.7
CC(=O)CC(Br)CC[CH]C(=O)O: CC(=O)CC(Br)CC[CH-]C(=O)O, 56.2
CC(=O)CC(Br)CCCC([O])=O: CC(=O)CC(Br)CCCC(=O)[O-], 90.2
CN(C)C[N]CC(N)=O: CN(C)C[N-]CC(N)=O, 37.2
CN(C)CN[CH]C(N)=O: CN(C)CN[CH-]C(N)=O, 24.7
CN(C)CNCC([NH])=O: CN(C)CNCC([NH-])=O, 70.8
[S]C1CCCCCN1: [S-]C1CCCCCN1, 50.2